A relaxed molecule, calculated positions (Å). Atoms in the order of the SMILES, hydrogens last

CC(=O)N/C=N\CS:

atom x y z
C1 -1.161 -0.613 -2.325
C2 -0.005 0.187 -1.787
O3 0.778 0.788 -2.486
N4 0.072 0.216 -0.401
C5 1.139 0.801 0.260
N6 1.281 0.920 1.519
C7 0.210 0.505 2.394
S8 -0.164 -1.289 2.411
H9 -2.057 0.008 -2.305
H10 -1.350 -1.503 -1.729
H11 -0.950 -0.887 -3.352
H12 -0.522 -0.404 0.128
H13 1.903 1.182 -0.406
H14 -0.740 0.977 2.124
H15 0.461 0.798 3.407
H16 1.107 -1.683 2.547